## Computed vibrations (gas phase, harmonic)

### CC(C)[C@@](N)(C#N)CC#N, C7H11N3

Vibrational wavenumbers, cm⁻¹: 70, 74, 119, 143, 178, 208, 234, 261, 313, 336, 365, 379, 392, 418, 468, 487, 595, 636, 723, 860, 884, 920, 938, 950, 979, 1019, 1029, 1131, 1167, 1203, 1225, 1277, 1291, 1349, 1362, 1378, 1414, 1431, 1467, 1496, 1509, 1516, 1527, 1675, 2275, 2300, 3040, 3042, 3049, 3078, 3117, 3121, 3124, 3127, 3142, 3504, 3595
Zero-point energy: 110.0 kcal/mol
Entropy at 298.15 K (vibrations below 60 cm^-1 counted as 60): 430.2 J/(mol K)
Rotational constants (GHz): 2.045, 0.941, 0.891

### CC(C)(C)[C@@H]1CCC[C@@H]1F, C9H17F

Vibrational wavenumbers, cm⁻¹: 55, 69, 159, 190, 232, 246, 271, 293, 310, 319, 350, 388, 422, 459, 543, 603, 702, 791, 810, 844, 904, 916, 946, 953, 954, 962, 999, 1005, 1039, 1046, 1059, 1077, 1147, 1173, 1217, 1240, 1254, 1269, 1290, 1301, 1316, 1339, 1351, 1354, 1387, 1395, 1400, 1403, 1430, 1482, 1488, 1493, 1497, 1499, 1512, 1515, 1518, 1529, 2975, 3022, 3025, 3036, 3052, 3058, 3070, 3094, 3096, 3098, 3100, 3105, 3107, 3112, 3115, 3126, 3145
Zero-point energy: 154.5 kcal/mol
Entropy at 298.15 K (vibrations below 60 cm^-1 counted as 60): 421.2 J/(mol K)
Rotational constants (GHz): 2.004, 1.038, 0.879

### O/N=C/OC[C@@H]1CC[C@@H]2SCCC[C@@H]12, C10H17NO2S

Vibrational wavenumbers, cm⁻¹: 27, 31, 69, 122, 141, 149, 168, 195, 248, 292, 297, 314, 346, 374, 383, 393, 415, 479, 529, 562, 596, 688, 741, 784, 821, 843, 879, 882, 903, 930, 950, 959, 966, 998, 1009, 1028, 1050, 1079, 1097, 1119, 1124, 1139, 1160, 1196, 1222, 1229, 1254, 1263, 1269, 1277, 1288, 1308, 1315, 1322, 1325, 1345, 1346, 1370, 1383, 1391, 1408, 1419, 1447, 1469, 1484, 1494, 1495, 1512, 1516, 1700, 2996, 3005, 3014, 3030, 3034, 3035, 3044, 3054, 3064, 3066, 3079, 3088, 3104, 3106, 3121, 3182, 3859
Zero-point energy: 167.6 kcal/mol
Entropy at 298.15 K (vibrations below 60 cm^-1 counted as 60): 492.2 J/(mol K)
Rotational constants (GHz): 1.233, 0.286, 0.255

### O/N=C/OC[C@@H]1CC[C@@H]2SCCC[C@H]12, C10H17NO2S

Vibrational wavenumbers, cm⁻¹: 25, 32, 82, 88, 164, 167, 178, 189, 247, 267, 298, 316, 342, 367, 383, 390, 438, 505, 563, 565, 683, 688, 723, 733, 780, 809, 889, 895, 925, 943, 953, 958, 963, 978, 1012, 1026, 1037, 1066, 1081, 1100, 1147, 1150, 1170, 1185, 1206, 1243, 1253, 1254, 1266, 1283, 1298, 1303, 1308, 1309, 1325, 1344, 1350, 1363, 1374, 1383, 1407, 1428, 1450, 1475, 1486, 1494, 1500, 1508, 1522, 1700, 3021, 3032, 3041, 3044, 3047, 3048, 3051, 3054, 3065, 3081, 3094, 3098, 3100, 3109, 3116, 3179, 3859
Zero-point energy: 167.8 kcal/mol
Entropy at 298.15 K (vibrations below 60 cm^-1 counted as 60): 490.7 J/(mol K)
Rotational constants (GHz): 1.268, 0.295, 0.256